Vibrations, calculated (isolated molecules, harmonic)

**C#Cc1nnc(C=C)s1, C6H4N2S**

Frequencies (harmonic, cm-1): 71, 120, 123, 206, 255, 408, 419, 465, 540, 544, 619, 636, 650, 679, 688, 720, 796, 942, 1011, 1017, 1109, 1177, 1279, 1306, 1410, 1448, 1493, 1679, 2177, 3152, 3195, 3251, 3461
Zero-point energy: 53.0 kcal/mol
Entropy at 298.15 K (vibrations below 60 cm^-1 counted as 60): 377.9 J/(mol K)
Rotational constants (GHz): 4.397, 0.898, 0.746

**C=CCC[C@@H](F)N(C)C, C7H14FN**

Frequencies (harmonic, cm-1): 48, 66, 83, 136, 179, 199, 226, 260, 288, 358, 404, 419, 467, 533, 609, 659, 784, 872, 878, 938, 949, 972, 1019, 1044, 1061, 1077, 1120, 1130, 1159, 1192, 1221, 1254, 1286, 1321, 1330, 1354, 1367, 1392, 1444, 1446, 1458, 1481, 1488, 1491, 1500, 1514, 1516, 1531, 1694, 2998, 3003, 3038, 3060, 3084, 3087, 3093, 3096, 3111, 3126, 3134, 3138, 3146, 3236
Zero-point energy: 128.0 kcal/mol
Entropy at 298.15 K (vibrations below 60 cm^-1 counted as 60): 425.5 J/(mol K)
Rotational constants (GHz): 2.185, 1.044, 0.933